Enthalpies of isomers, calculated (isolated molecules, 298.15 K)

C11H9F3O2 (±1.1 kJ/mol)

isomer: enthalpy above the lowest of these (kJ/mol)
O=C/C=C/[C@@H](O)c1ccc(C(F)(F)F)cc1: 0
O=C/C=C\[C@@H](O)c1ccc(C(F)(F)F)cc1: 6

C8H12O3S (±0.9 kJ/mol)

C=C[C@@H](OC(C)=O)S/C=C/OC: 0
C=C[C@@H](OC(C)=O)S/C=C\OC: 9

C4H5N3O4 (±2 kJ/mol)

C[C@@H](Oc1nnno1)C(=O)O: 0
NC(=O)[C@@H]1NC(=O)[C@H]1[N+](=O)[O-]: 75
COCOC(=O)c1nnon1: 132
CC(=O)N(O)c1onnc1O: 142
NCc1onc(O)c1[N+](=O)[O-]: 235

C14H27N (±1 kJ/mol)

CN(C)C(C)(C)[C@@H]1CCC[C@@H]2CCC[C@H]21: 0
CN(C)C(C)(C)[C@@H]1CCC[C@@H]2CCC[C@@H]21: 3
CN(C)C(C)(C)[C@@H]1CCC[C@H]2CCC[C@H]21: 15
CN(C)C(C)(C)[C@@H]1CCC[C@H]2CCC[C@@H]21: 30

C10H14N2O2 (±3 kJ/mol)

NCc1cc(CCO)ccc1C(N)=O: 0
CC(=O)O[C@@H](CN)c1ccc(N)cc1: 8
CO[C@@H](CN)NC(=O)c1ccccc1: 43
CN(C)N(Cc1ccccc1)C(=O)O: 100
CCOc1cncc(C(C)=O)c1CN: 110
C=COCCc1nc(CO)ncc1C: 143

C3H5ClO (±1 kJ/mol)

CC(=O)CCl: 0
C/C(Cl)=C/O: 33
C=C(O)CCl: 44
Cl[C@@H]1CCO1: 97
O[C@@H]1C[C@H]1Cl: 103
ClC[C@@H]1CO1: 115